Computed enthalpies of isomers (isolated molecules, 298.15 K):

C11H21NSi (±2 kJ/mol)

isomer: ΔH relative to the lowest isomer listed (kJ/mol)
C=C[C@@H](N/C=C/C(=C)C)[Si](C)(C)C: 0
C=CC/C=C\N[C@@H](C=C)[Si](C)(C)C: 30
C[Si](C)(C)[C@@H]1C[C@@H]1/N=C/C1CCC1: 35
C=C[C@@H](N/C=C\C1CC1)[Si](C)(C)C: 54

C8H13NO2 (±2 kJ/mol)

CC(=O)[C@@H]1CCC[C@H]1C(N)=O: 0
O=C(O)[C@@H]1C[C@H]2CCN[C@H]2C1: 27
C=C(C)C(=O)CC(=O)N(C)C: 117
C=C[C@@H]1C[C@H](NC(C)=O)CO1: 126
C#CCN(C(=O)O)C(C)(C)C: 184
C=CN1CCO[C@@H](C(C)=O)C1: 197
C1OC[C@@H]2CC[C@H]3CN[C@]32O1: 219
C=C[C@@H]1CCN(OC)C(=O)C1: 282

C7H13FN2S (±0.9 kJ/mol)

F[C@@H]1CC[C@@H]2SCNC[C@H]2N1: 0
F[C@@H]1CC[C@H]2SCNC[C@@H]2N1: 17
F[C@@H]1CC[C@H]2SCNC[C@H]2N1: 22
F[C@@H]1CC[C@@H]2SCNC[C@@H]2N1: 28

C7H12BN3O4 (±3 kJ/mol)

C[C@@](CO)(CC=O)c1ncn(B(O)O)n1: 0
C=C[C@@H](c1cnno1)[C@H](C)N(O)B(O)O: 340

C17H31N (±1.2 kJ/mol)

C[C@@H](N1CCCC1)[C@]12CCCCC[C@H]1CCCC2: 0
C[C@@H](N1CCCC1)[C@@]12CCCCC[C@@H]1CCCC2: 12
C[C@@H](N1CCCC1)[C@@]12CCCCC[C@H]1CCCC2: 12
C[C@@H](N1CCCC1)[C@]12CCCCC[C@@H]1CCCC2: 16

C9H15N (±0.8 kJ/mol)

C1C[C@@H]2CC[C@@]23CC[C@H]3N1: 0
C1C[C@@H]2CC[C@@]23CC[C@@H]3N1: 49
C1C[C@@H]2CC[C@]23CC[C@@H]3N1: 53
C1C[C@@H]2CC[C@]23CC[C@H]3N1: 235

C8H10O4 (±2 kJ/mol)

COC(=O)C1=CCC[C@@H]1C(=O)O: 0
O=C[C@@H]1CCC(=O)[C@@H](C(=O)O)C1: 3
C=C(/C=C/CC(=O)O)CC(=O)O: 24
C=CC/C=C/C(=O)OCC(=O)O: 86
C=CC(C=C)OC(=O)CC(=O)O: 92
CC#C[C@@H](CC(=O)O)OC(C)=O: 110
C=C(CO/C=C/C(=O)O)C(C)=O: 121
C=CCC(=O)C(=O)CC(=O)OC: 122
COCOC(=O)Cc1ccco1: 134
O=C[C@@H](O)[C@H](O)Cc1ccco1: 139
C=C(CO/C=C/C=O)CC(=O)O: 150
CC#CCC(=O)C[C@@H](O)C(=O)O: 150

C15H29NO4S (±1.3 kJ/mol)

CO[C@@H]1CCS[C@]2([C@H](O)CCO)[C@H]1C[C@@H](N(C)C)[C@@H]2OC: 0
CO[C@@H]1CCS[C@@]2([C@@H](O)CCO)[C@@H]1C[C@H](N(C)C)[C@@H]2OC: 12
CO[C@@H]1CCS[C@@]2([C@H](O)CCO)[C@@H]1C[C@H](N(C)C)[C@@H]2OC: 21
CO[C@@H]1CCS[C@]2([C@@H](O)CCO)[C@@H]1C[C@@H](N(C)C)[C@@H]2OC: 26